Distorted molecules, calculated positions (Å), displacements from the relaxed shape (Å), forces (eV/Å, ±0.009) and work on the way back, half of force times distance (eV). Atoms in the order of the SMILES, hydrogens last

## CC(=O)NC1=C[C@@H](CC#N)C1

atom  x (Å)   y (Å)   z (Å)   dx (Å)  dy (Å)  dz (Å)  Fx (eV/Å)  Fy (eV/Å)  Fz (eV/Å)  work (eV)
C1    -2.649  0.860   2.818   -0.069  0.136   -0.061  20.821     -2.150     4.649      1.006
C2    -2.010  0.652   1.561   0.030   0.014   0.087   -1.920     2.420      -6.200     0.282
O3    -2.486  1.214   0.529   0.074   0.024   0.001   0.170      -0.532     1.849      -0.001
N4    -0.923  -0.054  1.347   -0.041  0.038   0.010   2.597      -0.342     -4.094     0.080
C5    -0.109  -0.247  0.104   0.108   -0.003  -0.030  -3.462     -0.891     11.295     0.355
C6    -0.269  0.114   -1.035  0.138   -0.049  0.097   -9.078     8.658      -10.624    1.354
C7    0.800   -0.543  -1.552  -0.033  0.015   0.071   7.054      0.853      -1.906     0.178
C8    2.093   0.256   -2.031  0.155   -0.077  0.150   -10.288    -0.350     -5.156     1.171
C9    3.120   -0.360  -2.450  -0.063  0.054   -0.080  2.294      -1.182     0.814      0.137
N10   4.040   -0.942  -2.629  -0.107  0.096   -0.135  6.314      -4.040     -1.920     0.402
C11   1.060   -1.057  -0.209  0.019   -0.036  -0.065  -1.521     -3.489     3.106      0.053
H12   -2.125  -0.194  3.502   0.132   -0.088  -0.003  -1.999     3.195      -1.341     0.271
H13   -2.108  1.769   3.253   0.127   0.115   -0.076  -1.322     -1.173     -0.225     0.143
H14   -3.490  0.832   2.802   0.173   0.082   -0.031  -17.515    -0.252     -0.195     1.522
H15   -0.490  -0.556  1.991   -0.002  -0.026  -0.157  1.652      -2.371     4.137      0.296
H16   -1.172  0.777   -1.614  -0.010  0.020   0.003   2.752      -1.888     1.888      0.030
H17   0.717   -1.348  -2.102  0.071   0.041   0.203   -1.115     -3.693     -3.667     0.487
H18   1.995   1.011   -1.497  -0.133  -0.148  -0.002  1.053      6.730      5.399      0.573
H19   1.827   0.760   -3.039  0.189   -0.001  0.098   -0.615     -0.356     1.000      0.009
H20   0.716   -2.154  -0.145  -0.265  -0.056  -0.156  1.627      1.313      0.444      0.287
H21   1.810   -0.628  0.364   -0.142  0.011   0.043   2.501      -0.458     0.752      0.164

Sum of the work: 8.798 eV. Energy above the relaxed shape: 8.455 eV

## COC(=O)COC(=O)OCc1ccc(C#N)cc1

atom  x (Å)   y (Å)   z (Å)   dx (Å)  dy (Å)  dz (Å)  Fx (eV/Å)  Fy (eV/Å)  Fz (eV/Å)  work (eV)
C1    -2.049  -1.444  -0.860  -0.062  -0.091  0.015   -0.098     1.788      -1.450     0.089
O2    -1.942  0.133   -0.684  0.005   0.067   -0.011  -0.136     -3.394     0.096      0.115
C3    -2.328  0.824   -1.755  0.071   0.040   -0.055  -0.349     0.244      2.203      0.068
O4    -2.810  0.361   -2.727  0.068   0.031   -0.023  -0.469     -0.520     -1.841     0.003
C5    -2.289  2.306   -1.422  -0.007  0.028   0.047   1.504      -0.473     -5.400     0.139
O6    -1.564  2.650   -0.371  -0.049  0.033   -0.050  4.268      -0.517     3.416      0.198
C7    -0.232  2.209   -0.455  -0.005  -0.078  -0.019  1.149      1.704      0.056      0.070
O8    0.366   1.908   -1.487  0.060   0.017   -0.048  -1.706     0.206      2.255      0.104
O9    0.352   2.424   0.784   -0.007  -0.050  0.039   -0.085     -0.317     -1.417     0.019
C10   1.778   1.943   0.899   0.087   0.015   0.077   -7.038     -5.291     -3.289     0.472
C11   1.631   0.434   1.120   0.000   0.002   0.190   6.714      7.353      -16.785    1.587
C12   1.189   -0.174  2.015   0.011   -0.018  -0.096  -5.954     -6.883     15.142     0.698
C13   1.070   -1.636  2.094   0.009   -0.103  -0.120  -3.778     9.602      9.874      1.104
C14   1.423   -2.217  1.114   0.017   0.118   -0.009  2.835      -11.308    -7.624     0.609
C15   1.333   -3.742  1.237   0.052   0.019   0.019   0.271      1.622      -0.814     -0.015
N16   1.275   -4.897  1.264   0.100   0.015   -0.029  -0.040     -0.103     0.122      0.005
C17   1.910   -1.724  -0.074  0.043   0.033   -0.014  0.365      3.797      -1.271     -0.079
C18   1.972   -0.331  -0.213  -0.002  0.044   -0.061  -0.684     -2.003     3.274      0.143
H19   -3.093  -1.844  -1.041  -0.081  -0.162  -0.021  1.184      1.055      0.529      0.139
H20   -1.540  -1.838  -0.013  0.024   -0.052  -0.037  -0.108     -0.018     0.893      0.017
H21   -1.429  -1.702  -1.730  -0.034  -0.083  0.017   -0.382     0.317      0.144      0.005
H22   -1.790  2.774   -2.363  0.073   0.056   0.007   -1.399     -0.534     1.164      0.062
H23   -3.266  2.618   -1.268  0.008   -0.063  0.023   -1.770     0.749      0.051      0.030
H24   2.171   2.320   1.655   0.064   -0.054  -0.065  3.039      4.056      6.636      0.228
H25   2.235   2.144   0.032   -0.029  -0.095  0.081   1.802      0.759      -3.027     0.185
H26   0.924   0.378   3.010   0.019   -0.092  0.060   0.310      -0.943     -1.800     0.008
H27   0.648   -1.944  3.025   -0.059  0.048   -0.101  0.023      -0.897     0.065      0.025
H28   2.175   -2.402  -0.824  0.045   -0.015  0.073   0.271      -0.651     -1.120     0.030
H29   2.200   0.104   -1.161  -0.102  0.022   -0.087  0.259      0.600      -0.080     0.003

Sum of the work: 6.061 eV. Energy above the relaxed shape: 5.578 eV

## FCCCc1ccc(Cl)cc1

atom  x (Å)   y (Å)   z (Å)   dx (Å)  dy (Å)  dz (Å)  Fx (eV/Å)  Fy (eV/Å)  Fz (eV/Å)  work (eV)
F1    -2.132  -2.317  0.203   0.000   0.000   0.000   0.027      0.008      0.013      0.000
C2    -1.798  -1.326  1.125   0.000   0.000   0.000   -0.012     0.027      -0.049     0.000
C3    -0.373  -1.520  1.582   0.000   0.000   0.000   -0.153     -0.371     0.298      0.000
C4    0.637   -1.452  0.432   0.000   0.000   0.000   0.942      -3.008     2.970      0.000
C5    0.773   -0.153  -0.015  0.136   -0.039  0.240   -5.750     1.416      -10.383    1.665
C6    -0.046  0.079   -1.455  0.000   0.000   0.000   1.645      0.447      2.622      0.000
C7    -0.090  1.329   -2.065  0.000   0.000   0.000   -0.249     -1.736     0.326      0.000
C8    0.560   2.397   -1.465  0.000   0.000   0.000   0.881      0.645      1.186      0.000
Cl9   0.512   3.958   -2.213  0.000   0.000   0.000   -0.021     -0.048     -0.023     0.000
C10   1.249   2.234   -0.270  0.000   0.000   0.000   -0.643     0.735      -1.383     0.000
C11   1.281   0.979   0.325   0.000   0.000   0.000   2.787      1.737      3.771      0.000
H12   -1.934  -0.366  0.627   0.000   0.000   0.000   -0.004     0.007      -0.013     0.000
H13   -2.497  -1.406  1.956   0.000   0.000   0.000   0.029      0.000      -0.006     0.000
H14   -0.151  -0.746  2.319   0.000   0.000   0.000   0.020      -0.013     -0.009     0.000
H15   -0.291  -2.484  2.085   0.000   0.000   0.000   -0.047     -0.014     0.010      0.000
H16   1.632   -1.659  0.829   0.000   0.000   0.000   0.041      -0.827     0.429      0.000
H17   0.407   -2.236  -0.288  0.000   0.000   0.000   0.019      0.481      -0.282     0.000
H18   -0.555  -0.756  -1.916  0.000   0.000   0.000   0.043      -0.139     0.111      0.000
H19   -0.619  1.474   -2.995  0.000   0.000   0.000   -0.025     -0.031     -0.041     0.000
H20   1.753   3.077   0.180   0.000   0.000   0.000   -0.019     -0.113     0.017      0.000
H21   1.820   0.851   1.255   0.000   0.000   0.000   0.487      0.798      0.436      0.000

Sum of the work: 1.665 eV. Energy above the relaxed shape: 1.914 eV

## C=CO[C@@H](/C=C\Br)[C@H]1CO1

atom  x (Å)   y (Å)   z (Å)   dx (Å)  dy (Å)  dz (Å)  Fx (eV/Å)  Fy (eV/Å)  Fz (eV/Å)  work (eV)
C1    -0.608  -0.242  2.580   -0.052  -0.033  0.006   1.629      2.248      -2.221     0.086
C2    -0.921  -1.105  1.599   -0.009  -0.017  -0.039  -0.061     0.732      3.689      0.078
O3    -0.753  -0.984  0.332   -0.016  0.013   0.038   0.488      0.453      -3.558     0.069
C4    -0.160  0.220   -0.166  -0.002  0.020   0.025   0.145      -1.204     -1.659     0.033
C5    1.316   0.199   0.033   -0.011  0.008   0.008   -0.103     -0.944     -0.157     0.004
C6    2.071   1.223   0.354   -0.015  -0.006  0.002   1.705      0.682      0.341      0.014
Br7   1.417   2.962   0.677   0.013   0.003   0.013   -0.026     -0.003     0.000      0.000
C8    -0.470  0.306   -1.707  -0.016  0.006   -0.039  0.021      -1.204     1.788      0.039
C9    -0.830  -0.905  -2.496  -0.004  -0.042  -0.027  0.126      3.392      0.342      0.076
O10   -1.804  0.093   -2.056  -0.003  -0.016  0.011   -0.042     -0.175     -0.516     0.001
H11   -0.047  0.751   2.402   0.000   0.032   0.033   -1.076     -1.757     0.185      0.025
H12   -0.773  -0.473  3.572   0.019   -0.029  -0.028  -0.491     -0.605     1.703      0.020
H13   -1.388  -2.017  1.884   0.021   -0.002  0.003   -0.334     -0.699     -0.109     0.003
H14   -0.588  1.063   0.313   0.028   0.006   0.003   -0.575     0.825      0.467      0.005
H15   1.838   -0.750  -0.125  0.021   0.013   0.005   -0.298     0.203      0.018      0.002
H16   3.175   1.153   0.470   0.020   -0.019  -0.005  -1.110     0.090      -0.127     0.012
H17   0.043   1.135   -2.150  -0.005  0.003   0.000   0.134      0.393      -0.444     0.000
H18   -0.921  -1.787  -1.988  0.003   0.035   -0.008  -0.128     -2.164     0.951      0.042
H19   -0.608  -0.858  -3.533  -0.005  0.011   -0.005  -0.003     -0.266     -0.692     0.000

Sum of the work: 0.507 eV. Energy above the relaxed shape: 0.502 eV

## C#Cc1cc(OC(C)=O)no1

atom  x (Å)   y (Å)   z (Å)   dx (Å)  dy (Å)  dz (Å)  Fx (eV/Å)  Fy (eV/Å)  Fz (eV/Å)  work (eV)
C1    2.571   1.414   -3.497  -0.031  0.020   0.088   -1.606     -0.800     0.141      -0.023
C2    1.611   0.952   -2.854  -0.135  -0.027  -0.008  4.449      1.990      -2.660     0.317
C3    0.669   0.455   -2.011  -0.077  -0.043  -0.042  2.116      0.647      4.824      0.197
C4    0.725   0.379   -0.478  0.007   0.036   0.140   -2.447     -1.231     -6.804     0.507
C5    -0.617  -0.260  -0.400  -0.033  -0.082  0.002   6.805      3.026      3.810      0.233
O6    -1.152  -0.609  0.782   0.084   -0.058  0.051   -3.658     -1.069     -4.222     0.230
C7    -0.619  -0.437  1.917   0.010   0.017   -0.037  3.850      1.080      3.404      0.035
C8    -1.580  -0.896  2.963   -0.008  0.039   -0.047  4.778      -3.610     3.347      0.168
O9    0.533   -0.008  2.095   0.050   0.038   -0.025  -2.651     -0.899     0.137      0.085
N10   -1.194  -0.252  -1.473  0.075   0.071   0.035   -6.714     -2.783     -4.325     0.426
O11   -0.448  0.055   -2.604  -0.023  -0.052  -0.089  -0.191     0.146      3.830      0.172
H12   3.280   1.738   -4.275  -0.075  -0.023  -0.037  -0.746     -0.302     1.125      -0.011
H13   1.521   0.619   0.187   0.035   0.057   0.093   0.170      -0.022     0.047      -0.005
H14   -2.449  -0.430  3.020   0.028   -0.099  0.029   -3.605     2.821      0.001      0.190
H15   -0.991  -0.807  4.027   0.099   0.057   0.050   -1.657     -0.316     -2.634     0.157
H16   -1.935  -1.978  2.824   -0.078  -0.015  0.022   1.111      1.320      -0.022     0.053

Sum of the work: 2.731 eV. Energy above the relaxed shape: 2.848 eV